Tautomers, calculated (isolated molecules, 298.15 K, machine-learned potential, ±3 kJ/mol)

tautomer A	tautomer B	ΔH (A to B) (kJ/mol)	ΔG (A to B) (kJ/mol)	B at equilibrium (%)
C#CC1NC(Oc2cccc3c2CN(C)CC3)CCC1C(N)=O	C#CC1NC(Oc2cccc3c2CN(C)CC3)CCC1C(=N)O	60.3	61.7	<1
C#CC1NC(Oc2cccc3c2CN(C)CC3)CCC1C(N)=O	C#CC1NC(Oc2cccc3c2CN(C)CC3)CCC1=C(N)O	112.6	109.8	<1
C#CC1NC1(Br)NC(NC(C)=O)C(=O)C(N)=O	C#CC1NC1(Br)N=C(N=C(C)O)C(O)C(N)=O	26.8	31.3	<1
C#CC1NC1(Br)NC(NC(C)=O)C(=O)C(N)=O	C#CC1NC1(Br)N=C(N=C(C)O)C(O)=C(N)O	91.7	94.5	<1
C#CC1NC1(Br)NC(NC(C)=O)C(=O)C(N)=O	C#CC1NC1(Br)NC(NC(C)=O)=C(O)C(=N)O	50.8	55.6	<1
C#CC1NC1(Br)NC(NC(C)=O)C(=O)C(N)=O	C#CC1NC1(Br)NC(NC(=C)O)C(=O)C(N)=O	107.0	111.2	<1